**Geometry of O=C(/C=C/[C@H](O)Oc1ccccc1)CF, C11H11FO3, calculated (isolated molecules, Å, at the energy minimum)**

Rotational constants (GHz): 1.253, 0.253, 0.216

26
O=C(/C=C/[C@H](O)Oc1ccccc1)CF
H 2.9348 -3.2662 -1.5765
C -4.1471 -0.5550 2.3237
H -1.4598 2.4011 1.2985
C -3.2307 0.6179 2.0332
H -0.9063 2.0867 -1.4925
H 0.8787 1.6385 0.6087
F -3.7206 -1.7201 1.7186
C 2.7824 -2.2000 -1.4865
H -1.8348 -0.6021 0.8193
H 2.2038 1.6122 -1.2037
C 1.5694 -1.7215 -1.0156
C -2.0329 0.3913 1.1896
C 3.5869 0.0495 -1.7146
C -1.2276 1.4175 0.9077
H 0.7710 -2.3922 -0.7320
H 4.3650 0.7458 -1.9931
H -5.1451 -0.3159 1.9600
O -3.5239 1.6949 2.5086
H -4.1840 -0.7121 3.4006
C 2.3703 0.5475 -1.2509
C 1.3689 -0.3489 -0.8932
O 0.1368 0.0255 -0.4122
H 4.7468 -1.6899 -2.1979
C -0.0080 1.3428 0.0431
O -0.0951 2.2686 -1.0088
C 3.8010 -1.3161 -1.8340